**Computed geometry (isolated molecules, Å, at the energy minimum)**

**O=Cn1nnnc1NO, C2H3N5O2**

Rotational constants (GHz): 2.745, 1.764, 1.122

12
O=Cn1nnnc1NO
N -1.1380 2.1348 -0.6934
N -0.1331 2.1000 0.0855
C -0.7027 0.0555 -0.4880
O 0.4876 -1.9016 -0.8208
H 1.6066 1.3043 1.6486
H 0.8687 -2.0863 0.0473
N -0.7625 -1.3174 -0.4876
O 1.3994 -0.7180 1.5032
H -1.4286 -1.6383 -1.1769
N 0.1813 0.7754 0.2586
N -1.5223 0.8750 -1.0869
C 1.1436 0.4166 1.2105

**C=C[C@@H](COC)OC/C=C/B(O)O, C8H15BO4**

Rotational constants (GHz): 1.138, 0.319, 0.262

28
C=C[C@@H](COC)OC/C=C/B(O)O
B 1.7828 -2.1951 -3.1088
H 0.4759 -3.6255 -2.8856
C -0.9459 0.1333 2.1731
O 0.3659 0.1683 0.2157
C 1.8117 -0.1315 -1.6512
C -0.6227 3.4307 0.9644
H -1.2258 4.2379 0.5746
H 0.4689 -1.6643 -1.2842
H 1.0413 1.7256 -0.9679
H 3.0417 -2.3824 -4.5634
C 1.2787 -1.3279 -1.9239
H 2.2470 1.0034 0.0938
H 0.7244 1.3952 1.8362
H 0.2255 3.6981 1.5822
C -0.1205 1.0053 1.2512
O -2.1231 -0.2677 1.5168
O 2.8362 -1.7639 -3.8601
H -3.2125 -0.5850 3.2499
H 2.6196 0.2477 -2.2686
H -0.3502 -0.7415 2.4591
H -3.7891 -1.3786 1.7674
C 1.3832 0.7727 -0.5461
C -0.9135 2.1571 0.7076
H -1.7605 1.8906 0.0886
H -2.3581 -2.0085 2.6138
H -1.1890 0.7033 3.0788
O 1.2137 -3.3946 -3.4489
C -2.9058 -1.1028 2.3355

**C=C[C@@H](COC)OC/C=C\B(O)O, C8H15BO4**

Rotational constants (GHz): 1.143, 0.497, 0.368

28
C=C[C@@H](COC)OC/C=C\B(O)O
C 1.9926 0.4538 -1.6698
C 2.1308 -0.7374 -2.2668
H 0.6484 -3.5937 -3.0891
O 1.2517 -2.8591 -3.2195
O -1.1173 -1.1202 0.9942
C -1.1645 0.2544 1.2894
O 1.1465 0.2893 0.5222
C 0.3953 2.1754 1.8244
H -3.0838 -1.5475 1.4840
B 1.1665 -1.9699 -2.1841
C 0.8498 0.8165 -0.7703
C 0.2591 0.7038 1.5558
H -0.0837 0.3881 -1.1468
C -2.3854 -1.6357 0.6475
H -2.2462 -2.6816 0.3944
H 2.7516 1.2158 -1.8058
H 1.4200 2.5088 1.9438
C -0.5999 3.0546 1.9293
H 0.6201 0.1546 2.4276
H 0.7276 1.9013 -0.7160
H -1.6074 0.8080 0.4527
H -2.7971 -1.1085 -0.2178
H 0.2602 -1.6656 -0.4244
O 0.2749 -2.2450 -1.1968
H -1.6373 2.7713 1.8168
H 3.0075 -0.8648 -2.8941
H -1.7807 0.4389 2.1765
H -0.3993 4.0944 2.1425